# Tautomeric equilibria, calculated (isolated molecules, 298.15 K, from a machine-learned potential, ±0.016 eV)

tautomer A: tautomer B, ΔH (A to B) (eV), ΔG (A to B) (eV), B at equilibrium (%)
C=CCC(C=C)=CO: C=CCC(C=C)C=O, -0.100, -0.138, >99